## Bond strengths, computed (gas phase, 298.15 K, from a machine-learned potential, ±0.02 eV)

### CC(C)(C)c1ccc2cc(C#N)oc2c1

{"bond": "C-C", "radicals_formed": "CC(C)(C)c1ccc2c[c]oc2c1 + [C]#N", "bond_dissociation_enthalpy_ev": 5.984}
{"bond": "C-H", "radicals_formed": "CC(C)(C)c1ccc2[c]c(C#N)oc2c1 + hydrogen atom ([H])", "bond_dissociation_enthalpy_ev": 5.246}
{"bond": "C-H", "radicals_formed": "CC(C)(C)c1[c]c2oc(C#N)cc2cc1 + hydrogen atom ([H])", "bond_dissociation_enthalpy_ev": 4.956}
{"bond": "C-H", "radicals_formed": "CC(C)(C)c1c[c]c2cc(C#N)oc2c1 + hydrogen atom ([H])", "bond_dissociation_enthalpy_ev": 4.927}
{"bond": "C-H", "radicals_formed": "CC(C)(C)c1[c]cc2cc(C#N)oc2c1 + hydrogen atom ([H])", "bond_dissociation_enthalpy_ev": 4.862}
{"bond": "C-H", "radicals_formed": "[CH2]C(C)(C)c1ccc2cc(C#N)oc2c1 + hydrogen atom ([H])", "bond_dissociation_enthalpy_ev": 4.454}
{"bond": "C-C", "radicals_formed": "tert-butyl radical (C[C](C)C) + N#Cc1cc2cc[c]cc2o1", "bond_dissociation_enthalpy_ev": 4.308}
{"bond": "C-C", "radicals_formed": "methyl radical ([CH3]) + C[C](C)c1ccc2cc(C#N)oc2c1", "bond_dissociation_enthalpy_ev": 3.253}

### Cc1ccncc1Br

{"bond": "C-H", "radicals_formed": "Cc1[c]cncc1Br + hydrogen atom ([H])", "bond_dissociation_enthalpy_ev": 4.896}
{"bond": "C-H", "radicals_formed": "Cc1ccn[c]c1Br + hydrogen atom ([H])", "bond_dissociation_enthalpy_ev": 4.703}
{"bond": "C-H", "radicals_formed": "Cc1c[c]ncc1Br + hydrogen atom ([H])", "bond_dissociation_enthalpy_ev": 4.686}
{"bond": "C-C", "radicals_formed": "methyl radical ([CH3]) + Brc1[c]ccnc1", "bond_dissociation_enthalpy_ev": 4.589}
{"bond": "C-H", "radicals_formed": "[CH2]c1ccncc1Br + hydrogen atom ([H])", "bond_dissociation_enthalpy_ev": 3.962}
{"bond": "C-Br", "radicals_formed": "Cc1[c]cncc1 + bromine atom ([Br])", "bond_dissociation_enthalpy_ev": 3.584}

### C#CC1CCCC(C(C)(C)C)N1

{"bond": "C-H", "radicals_formed": "[C]#CC1CCCC(C(C)(C)C)N1 + hydrogen atom ([H])", "bond_dissociation_enthalpy_ev": 5.717}
{"bond": "C-C", "radicals_formed": "[C]#C + CC(C)(C)C1CCC[CH]N1", "bond_dissociation_enthalpy_ev": 5.078}
{"bond": "C-H", "radicals_formed": "C#CC1CCCC(C([CH2])(C)C)N1 + hydrogen atom ([H])", "bond_dissociation_enthalpy_ev": 4.433}
{"bond": "C-H", "radicals_formed": "C#CC1[CH]CCC(C(C)(C)C)N1 + hydrogen atom ([H])", "bond_dissociation_enthalpy_ev": 4.391}
{"bond": "C-H", "radicals_formed": "C#CC1CC[CH]C(C(C)(C)C)N1 + hydrogen atom ([H])", "bond_dissociation_enthalpy_ev": 4.323}
{"bond": "C-H", "radicals_formed": "C#CC1C[CH]CC(C(C)(C)C)N1 + hydrogen atom ([H])", "bond_dissociation_enthalpy_ev": 4.315}
{"bond": "N-H", "radicals_formed": "C#CC1CCCC(C(C)(C)C)[N]1 + hydrogen atom ([H])", "bond_dissociation_enthalpy_ev": 4.141}
{"bond": "C-H", "radicals_formed": "C#CC1CCC[C](C(C)(C)C)N1 + hydrogen atom ([H])", "bond_dissociation_enthalpy_ev": 3.986}
{"bond": "C-C", "radicals_formed": "C#CC1CCCC([C](C)C)N1 + methyl radical ([CH3])", "bond_dissociation_enthalpy_ev": 3.718}
{"bond": "C-H", "radicals_formed": "C#C[C]1CCCC(C(C)(C)C)N1 + hydrogen atom ([H])", "bond_dissociation_enthalpy_ev": 3.505}
{"bond": "C-C", "radicals_formed": "C#CC1CCC[CH]N1 + tert-butyl radical (C[C](C)C)", "bond_dissociation_enthalpy_ev": 3.433}

### O=C(NCC(F)(F)F)OCCO

{"bond": "C-F", "radicals_formed": "O=C(NC[C](F)F)OCCO + fluorine atom ([F])", "bond_dissociation_enthalpy_ev": 5.541}
{"bond": "N-H", "radicals_formed": "O=C([N]CC(F)(F)F)OCCO + hydrogen atom ([H])", "bond_dissociation_enthalpy_ev": 4.775}
{"bond": "O-H", "radicals_formed": "[O]CCOC(=O)NCC(F)(F)F + hydrogen atom ([H])", "bond_dissociation_enthalpy_ev": 4.638}
{"bond": "C-N", "radicals_formed": "O=[C]OCCO + [NH]CC(F)(F)F", "bond_dissociation_enthalpy_ev": 4.464}
{"bond": "C-O", "radicals_formed": "O=[C]NCC(F)(F)F + [O]CCO", "bond_dissociation_enthalpy_ev": 4.377}
{"bond": "C-H", "radicals_formed": "O=C(NCC(F)(F)F)O[CH]CO + hydrogen atom ([H])", "bond_dissociation_enthalpy_ev": 4.332}
{"bond": "C-N", "radicals_formed": "[NH]C(=O)OCCO + [CH2]C(F)(F)F", "bond_dissociation_enthalpy_ev": 4.247}
{"bond": "C-O", "radicals_formed": "[CH2]COC(=O)NCC(F)(F)F + hydroxyl radical ([OH])", "bond_dissociation_enthalpy_ev": 4.165}
{"bond": "C-H", "radicals_formed": "O=C(N[CH]C(F)(F)F)OCCO + hydrogen atom ([H])", "bond_dissociation_enthalpy_ev": 4.141}
{"bond": "C-C", "radicals_formed": "[CH2]NC(=O)OCCO + F[C](F)F", "bond_dissociation_enthalpy_ev": 4.030}
{"bond": "C-O", "radicals_formed": "[O]C(=O)NCC(F)(F)F + [CH2]CO", "bond_dissociation_enthalpy_ev": 4.002}
{"bond": "C-H", "radicals_formed": "O=C(NCC(F)(F)F)OC[CH]O + hydrogen atom ([H])", "bond_dissociation_enthalpy_ev": 3.951}
{"bond": "C-C", "radicals_formed": "[CH2]OC(=O)NCC(F)(F)F + [CH2]O", "bond_dissociation_enthalpy_ev": 3.816}

### CC(C)C(=O)CCC(=O)CN

{"bond": "C-H", "radicals_formed": "[CH2]C(C)C(=O)CCC(=O)CN + hydrogen atom ([H])", "bond_dissociation_enthalpy_ev": 4.413}
{"bond": "N-H", "radicals_formed": "CC(C)C(=O)CCC(=O)C[NH] + hydrogen atom ([H])", "bond_dissociation_enthalpy_ev": 4.349}
{"bond": "C-H", "radicals_formed": "CC(C)C(=O)C[CH]C(=O)CN + hydrogen atom ([H])", "bond_dissociation_enthalpy_ev": 4.091}
{"bond": "C-H", "radicals_formed": "CC(C)C(=O)[CH]CC(=O)CN + hydrogen atom ([H])", "bond_dissociation_enthalpy_ev": 4.074}
{"bond": "C-H", "radicals_formed": "C[C](C)C(=O)CCC(=O)CN + hydrogen atom ([H])", "bond_dissociation_enthalpy_ev": 3.822}
{"bond": "C-C", "radicals_formed": "[CH2]CC(=O)C(C)C + NC[C]=O", "bond_dissociation_enthalpy_ev": 3.734}
{"bond": "C-C", "radicals_formed": "CC(C)[C]=O + [CH2]CC(=O)CN", "bond_dissociation_enthalpy_ev": 3.728}
{"bond": "C-C", "radicals_formed": "isopropyl radical (C[CH]C) + NCC(=O)CC[C]=O", "bond_dissociation_enthalpy_ev": 3.632}
{"bond": "C-C", "radicals_formed": "[CH2]C(=O)C(C)C + [CH2]C(=O)CN", "bond_dissociation_enthalpy_ev": 3.517}
{"bond": "C-N", "radicals_formed": "[CH2]C(=O)CCC(=O)C(C)C + amino radical ([NH2])", "bond_dissociation_enthalpy_ev": 3.516}
{"bond": "C-C", "radicals_formed": "methyl radical ([CH3]) + C[CH]C(=O)CCC(=O)CN", "bond_dissociation_enthalpy_ev": 3.481}
{"bond": "C-C", "radicals_formed": "CC(C)C(=O)CC[C]=O + [CH2]N", "bond_dissociation_enthalpy_ev": 3.420}
{"bond": "C-H", "radicals_formed": "CC(C)C(=O)CCC(=O)[CH]N + hydrogen atom ([H])", "bond_dissociation_enthalpy_ev": 3.360}

### O=CCCc1cccc([N+](=O)[O-])c1

{"bond": "C-H", "radicals_formed": "O=CCCc1cc[c]c([N+](=O)[O-])c1 + hydrogen atom ([H])", "bond_dissociation_enthalpy_ev": 5.017}
{"bond": "C-H", "radicals_formed": "O=CCCc1[c]c([N+](=O)[O-])ccc1 + hydrogen atom ([H])", "bond_dissociation_enthalpy_ev": 4.986}
{"bond": "C-H", "radicals_formed": "O=CCCc1[c]ccc([N+](=O)[O-])c1 + hydrogen atom ([H])", "bond_dissociation_enthalpy_ev": 4.921}
{"bond": "C-H", "radicals_formed": "O=CCCc1c[c]cc([N+](=O)[O-])c1 + hydrogen atom ([H])", "bond_dissociation_enthalpy_ev": 4.916}
{"bond": "C-C", "radicals_formed": "[CH2]CC=O + O=[N+]([O-])c1c[c]ccc1", "bond_dissociation_enthalpy_ev": 4.508}
{"bond": "C-H", "radicals_formed": "O=C[CH]Cc1cccc([N+](=O)[O-])c1 + hydrogen atom ([H])", "bond_dissociation_enthalpy_ev": 3.949}
{"bond": "C-H", "radicals_formed": "O=CC[CH]c1cccc([N+](=O)[O-])c1 + hydrogen atom ([H])", "bond_dissociation_enthalpy_ev": 3.904}
{"bond": "C-H", "radicals_formed": "O=[C]CCc1cccc([N+](=O)[O-])c1 + hydrogen atom ([H])", "bond_dissociation_enthalpy_ev": 3.896}
{"bond": "C-C", "radicals_formed": "formyl radical ([CH]=O) + [CH2]Cc1cccc([N+](=O)[O-])c1", "bond_dissociation_enthalpy_ev": 3.659}
{"bond": "C-N", "radicals_formed": "O=CCCc1c[c]ccc1 + O=[N+][O-]", "bond_dissociation_enthalpy_ev": 3.211}
{"bond": "C-C", "radicals_formed": "[CH2]C=O + [CH2]c1cccc([N+](=O)[O-])c1", "bond_dissociation_enthalpy_ev": 3.104}